# Torsional energies, calculated (gas phase, the rest relaxed at each angle, atoms numbered as in the SMILES, hydrogens last, machine-learned potential, ±0.4 kJ/mol)

## c1ccn(-c2ccncc2)c1

C3-N4-C5-C6 angle (degrees)  torsional energy (kJ/mol)
0                            1.9
15                           0.6
30                           0.0
45                           2.1
60                           6.6
75                           11.9
90                           14.8
105                          11.9
120                          6.6
135                          2.1
150                          0.0
165                          0.6
180                          1.9
195                          0.6
210                          0.0
225                          2.1
240                          6.6
255                          11.9
270                          14.8
285                          11.9
300                          6.6
315                          2.1
330                          0.0
345                          0.6

## C=C(C)[C@@H]1CN1

C1-C2-C4-C5 angle (degrees)  torsional energy (kJ/mol)
0                            4.8
15                           5.3
30                           4.3
45                           3.2
60                           2.1
75                           0.8
90                           0.4
105                          2.3
120                          6.4
135                          11.0
150                          12.1
165                          7.8
180                          2.9
195                          0.2
210                          0.0
225                          0.4
240                          3.0
255                          8.2
270                          13.1
285                          12.7
300                          8.3
315                          4.3
330                          2.6
345                          3.2

## CBc1ccc(Cl)cc1

C1-B2-C3-C4 angle (degrees)  torsional energy (kJ/mol)
0                            1.2
15                           0.1
30                           3.6
45                           9.5
60                           17.5
75                           25.6
90                           31.1
105                          25.2
120                          16.8
135                          9.0
150                          3.3
165                          0.0
180                          1.2
195                          0.0
210                          3.3
225                          9.0
240                          16.8
255                          25.2
270                          31.1
285                          25.6
300                          17.5
315                          9.5
330                          3.6
345                          0.1

## N=C/C=C/[N+](=O)[O-]

N1-C2-C3-C4 angle (degrees)  torsional energy (kJ/mol)
0                            13.1
15                           12.2
30                           10.9
45                           11.1
60                           13.4
75                           17.0
90                           20.0
105                          20.3
120                          16.5
135                          10.6
150                          5.0
165                          1.3
180                          0.0
195                          1.3
210                          5.0
225                          10.6
240                          16.5
255                          20.3
270                          20.0
285                          17.0
300                          13.4
315                          11.1
330                          10.9
345                          12.2